**Conformers, computed (gas phase, atoms numbered as in the SMILES, hydrogens last, machine-learned potential, ±0.1 kcal/mol)**

C[S@@](=O)Cc1cccc(C(C)(C)C)c1

conformer: shape | energy above the lowest (kcal/mol)
1: C1-S2-C4-C5 -51°; S2-C4-C5-C6 110°; C8-C9-C10-C11 4° | 0.00
2: C1-S2-C4-C5 -53°; S2-C4-C5-C6 -70°; C8-C9-C10-C11 0° | 0.56
3: C1-S2-C4-C5 67°; S2-C4-C5-C6 -109°; C8-C9-C10-C11 119° | 0.57
4: C1-S2-C4-C5 68°; S2-C4-C5-C6 71°; C8-C9-C10-C11 1° | 0.59
5: C1-S2-C4-C5 180°; S2-C4-C5-C6 -106°; C8-C9-C10-C11 118° | 0.97

O=S(=O)(Nc1nnccc1F)[C@@H]1C[C@H]1C[C@@H](O)OC(F)(F)F

1: O1-S2-N4-C5 -139°; S2-N4-C5-N6 128°; O1-S2-C12-C13 38°; C13-C14-C15-C16 159°; C14-C15-C16-O17 179° | 0.00
2: O1-S2-N4-C5 167°; S2-N4-C5-N6 37°; O1-S2-C12-C13 30°; C13-C14-C15-C16 155°; C14-C15-C16-O17 177° | 1.23
3: O1-S2-N4-C5 -137°; S2-N4-C5-N6 126°; O1-S2-C12-C13 34°; C13-C14-C15-C16 -90°; C14-C15-C16-O17 -58° | 2.18
4: O1-S2-N4-C5 177°; S2-N4-C5-N6 -103°; O1-S2-C12-C13 165°; C13-C14-C15-C16 -85°; C14-C15-C16-O17 66° | 3.14
5: O1-S2-N4-C5 137°; S2-N4-C5-N6 -125°; O1-S2-C12-C13 32°; C13-C14-C15-C16 -80°; C14-C15-C16-O17 -54° | 3.41